## Computed conformers (isolated molecules, atoms numbered as in the SMILES, hydrogens last, ±0.004 eV)

### C[C@@H]1C[C@@H]2CSO[C@@]2(CCC(C)(C)c2nc[nH]n2)CCO1

| conformer | shape | relative energy (eV) |
| --- | --- | --- |
| 1 | O7-C8-C9-C10 56°; C8-C9-C10-C11 173°; C9-C10-C11-C12 61°; C10-C11-C14-N15 -55° | 0.000 |
| 2 | O7-C8-C9-C10 60°; C8-C9-C10-C11 -155°; C9-C10-C11-C12 -176°; C10-C11-C14-N15 67° | 0.059 |
| 3 | O7-C8-C9-C10 44°; C8-C9-C10-C11 158°; C9-C10-C11-C12 61°; C10-C11-C14-N15 -53° | 0.082 |
| 4 | O7-C8-C9-C10 58°; C8-C9-C10-C11 -174°; C9-C10-C11-C12 -58°; C10-C11-C14-N15 62° | 0.108 |
| 5 | O7-C8-C9-C10 -59°; C8-C9-C10-C11 178°; C9-C10-C11-C12 -62°; C10-C11-C14-N15 50° | 0.127 |

### C[C@@H]1C[C@@H]2CSO[C@]2(CCC(C)(C)c2nc[nH]n2)CCO1

| conformer | shape | relative energy (eV) |
| --- | --- | --- |
| 1 | O7-C8-C9-C10 -63°; C8-C9-C10-C11 179°; C9-C10-C11-C12 -176°; C10-C11-C14-N15 -166° | 0.000 |
| 2 | O7-C8-C9-C10 -56°; C8-C9-C10-C11 179°; C9-C10-C11-C12 -62°; C10-C11-C14-N15 55° | 0.051 |
| 3 | O7-C8-C9-C10 -56°; C8-C9-C10-C11 156°; C9-C10-C11-C12 178°; C10-C11-C14-N15 90° | 0.051 |
| 4 | O7-C8-C9-C10 -61°; C8-C9-C10-C11 175°; C9-C10-C11-C12 177°; C10-C11-C14-N15 52° | 0.068 |
| 5 | O7-C8-C9-C10 -60°; C8-C9-C10-C11 165°; C9-C10-C11-C12 56°; C10-C11-C14-N15 97° | 0.096 |

### C[C@@H]1C[C@H]2CSO[C@@]2(CCC(C)(C)c2nc[nH]n2)CCO1

| conformer | shape | relative energy (eV) |
| --- | --- | --- |
| 1 | O7-C8-C9-C10 -166°; C8-C9-C10-C11 177°; C9-C10-C11-C12 63°; C10-C11-C14-N15 -50° | 0.000 |
| 2 | O7-C8-C9-C10 -57°; C8-C9-C10-C11 -159°; C9-C10-C11-C12 -59°; C10-C11-C14-N15 53° | 0.010 |
| 3 | O7-C8-C9-C10 -68°; C8-C9-C10-C11 -179°; C9-C10-C11-C12 177°; C10-C11-C14-N15 51° | 0.018 |
| 4 | O7-C8-C9-C10 -56°; C8-C9-C10-C11 -165°; C9-C10-C11-C12 -60°; C10-C11-C14-N15 48° | 0.031 |
| 5 | O7-C8-C9-C10 59°; C8-C9-C10-C11 -176°; C9-C10-C11-C12 63°; C10-C11-C14-N15 103° | 0.083 |